Relaxed molecules, computed positions (Å). Atoms in the order of the SMILES, hydrogens last

## N#CCCC[C@H](Br)c1ccco1

{"atoms": ["N", "C", "C", "C", "C", "C", "Br", "C", "C", "C", "C", "O", "H", "H", "H", "H", "H", "H", "H", "H", "H", "H"],
 "positions": [[1.768, 2.109, 2.426], [0.649, 1.823, 2.467], [-0.758, 1.419, 2.474], [-0.926, -0.082, 2.22], [-0.212, -0.585, 0.972], [-0.486, 0.206, -0.298], [-2.438, 0.302, -0.633], [0.188, -0.346, -1.484], [0.938, 0.231, -2.458], [1.325, -0.825, -3.343], [0.777, -1.954, -2.837], [0.081, -1.686, -1.701], [-1.282, 1.996, 1.711], [-1.192, 1.691, 3.435], [-1.994, -0.284, 2.145], [-0.547, -0.636, 3.079], [-0.47, -1.628, 0.801], [0.87, -0.539, 1.126], [-0.192, 1.247, -0.196], [1.182, 1.276, -2.532], [1.93, -0.75, -4.229], [0.788, -2.983, -3.146]]}

Triple bond: N1#C2
Aromatic bonds: C8:C9, C8:O12, C9:C10, C10:C11, C11:O12

## C=CC/C=C\c1cccc(C(=O)OC)c1

{"atoms": ["C", "C", "C", "C", "C", "C", "C", "C", "C", "C", "C", "O", "O", "C", "C", "H", "H", "H", "H", "H", "H", "H", "H", "H", "H", "H", "H", "H", "H"],
 "positions": [[-1.458, -1.792, -2.306], [-2.189, -0.777, -1.849], [-1.776, 0.67, -1.865], [-0.538, 0.959, -2.653], [0.689, 1.202, -2.172], [1.103, 1.201, -0.759], [2.041, 2.143, -0.324], [2.451, 2.188, 1.004], [1.94, 1.279, 1.919], [1.025, 0.318, 1.493], [0.515, -0.649, 2.501], [0.811, -0.633, 3.671], [-0.321, -1.552, 1.967], [-0.841, -2.501, 2.902], [0.613, 0.273, 0.163], [-1.821, -2.808, -2.25], [-0.482, -1.63, -2.744], [-3.161, -0.98, -1.413], [-2.599, 1.252, -2.289], [-1.663, 1.016, -0.834], [-0.662, 0.994, -3.731], [1.465, 1.466, -2.882], [2.442, 2.854, -1.034], [3.169, 2.931, 1.321], [2.241, 1.29, 2.957], [-0.031, -3.028, 3.399], [-1.443, -3.185, 2.315], [-1.449, -1.999, 3.651], [-0.07, -0.5, -0.155]]}

Double bonds: C1=C2, C4=C5, C11=O12
Aromatic bonds: C6:C7, C6:C15, C7:C8, C8:C9, C9:C10, C10:C15

## CC(C)[C@H]1CN1c1cccs1

{"atoms": ["C", "C", "C", "C", "C", "N", "C", "C", "C", "C", "S", "H", "H", "H", "H", "H", "H", "H", "H", "H", "H", "H", "H", "H"],
 "positions": [[-2.753, 1.372, 0.875], [-1.544, 0.505, 1.209], [-1.94, -0.952, 1.413], [-0.515, 0.612, 0.119], [0.554, 1.637, 0.129], [0.86, 0.247, 0.474], [1.597, -0.486, -0.465], [2.653, -0.092, -1.239], [3.192, -1.166, -2.005], [2.539, -2.344, -1.8], [1.26, -2.169, -0.664], [-3.231, 1.024, -0.043], [-3.493, 1.326, 1.672], [-2.467, 2.413, 0.731], [-1.08, 0.875, 2.127], [-1.069, -1.556, 1.665], [-2.385, -1.358, 0.503], [-2.671, -1.05, 2.215], [-0.838, 0.28, -0.865], [0.621, 2.33, 0.956], [0.917, 1.999, -0.825], [3.033, 0.917, -1.248], [4.028, -1.062, -2.678], [2.732, -3.302, -2.25]]}

Aromatic bonds: C7:C8, C7:S11, C8:C9, C9:C10, C10:S11